Enthalpies of homolysis (computed, gas phase, 298.15 K, ±0.5 kcal/mol)

CN(C)C(=O)C[Si](C)(C)C

bond	radicals formed	enthalpy of homolysis (kcal/mol)
C-C	CN(C)[C]=O + [CH2][Si](C)(C)C	85.1
C-N	[CH3] + C[N]C(=O)C[Si](C)(C)C	86.9
C-N	C[N]C + C[Si](C)(C)C[C]=O	88.9
C-Si	[CH2]C(=O)N(C)C + C[Si](C)C	90.1
C-H	[CH2]N(C)C(=O)C[Si](C)(C)C + [H]	92.1
C-Si	CN(C)C(=O)C[Si](C)C + [CH3]	92.7
C-H	CN(C)C(=O)[CH][Si](C)(C)C + [H]	96.0
C-H	[CH2][Si](C)(C)CC(=O)N(C)C + [H]	101.1

CN(C)C(=O)Cc1ccc(C#N)cc1

bond	radicals formed	enthalpy of homolysis (kcal/mol)
C-C	CN(C)[C]=O + [CH2]c1ccc(C#N)cc1	72.1
C-H	CN(C)C(=O)[CH]c1ccc(C#N)cc1 + [H]	86.1
C-N	[CH3] + C[N]C(=O)Cc1ccc(C#N)cc1	88.6
C-N	C[N]C + N#Cc1ccc(C[C]=O)cc1	91.5
C-H	[CH2]N(C)C(=O)Cc1ccc(C#N)cc1 + [H]	92.5
C-C	[CH2]C(=O)N(C)C + N#Cc1cc[c]cc1	100.5
C-H	CN(C)C(=O)Cc1[c]cc(C#N)cc1 + [H]	113.1
C-H	CN(C)C(=O)Cc1c[c]c(C#N)cc1 + [H]	114.4
C-C	CN(C)C(=O)Cc1cc[c]cc1 + [C]#N	134.0

CN(C)C(=O)Cc1ccc(C(F)(F)F)cc1

bond	radicals formed	enthalpy of homolysis (kcal/mol)
C-C	CN(C)[C]=O + [CH2]c1ccc(C(F)(F)F)cc1	72.9
C-H	CN(C)C(=O)[CH]c1ccc(C(F)(F)F)cc1 + [H]	86.9
C-N	[CH3] + C[N]C(=O)Cc1ccc(C(F)(F)F)cc1	89.3
C-N	C[N]C + O=[C]Cc1ccc(C(F)(F)F)cc1	91.4
C-H	[CH2]N(C)C(=O)Cc1ccc(C(F)(F)F)cc1 + [H]	92.5
C-C	[CH2]C(=O)N(C)C + FC(F)(F)c1cc[c]cc1	100.4
C-C	CN(C)C(=O)Cc1cc[c]cc1 + F[C](F)F	110.8
C-H	CN(C)C(=O)Cc1[c]cc(C(F)(F)F)cc1 + [H]	113.1
C-H	CN(C)C(=O)Cc1c[c]c(C(F)(F)F)cc1 + [H]	114.0
C-F	CN(C)C(=O)Cc1ccc([C](F)F)cc1 + [F]	119.3

CN(C)C(=O)Cc1ccco1

bond	radicals formed	enthalpy of homolysis (kcal/mol)
C-C	CN(C)[C]=O + [CH2]c1ccco1	69.1
C-H	CN(C)C(=O)[CH]c1ccco1 + [H]	81.0
C-N	[CH3] + C[N]C(=O)Cc1ccco1	88.9
C-N	C[N]C + O=[C]Cc1ccco1	91.5
C-H	[CH2]N(C)C(=O)Cc1ccco1 + [H]	93.4
C-C	[CH2]C(=O)N(C)C + [c]1ccco1	108.4
C-H	CN(C)C(=O)Cc1c[c]co1 + [H]	119.8
C-H	CN(C)C(=O)Cc1cc[c]o1 + [H]	119.9
C-H	CN(C)C(=O)Cc1[c]cco1 + [H]	120.6

CN(C)C(=O)Cc1cccs1

bond	radicals formed	enthalpy of homolysis (kcal/mol)
C-C	CN(C)[C]=O + [CH2]c1cccs1	69.9
C-H	CN(C)C(=O)[CH]c1cccs1 + [H]	82.7
C-N	[CH3] + C[N]C(=O)Cc1cccs1	88.3
C-N	C[N]C + O=[C]Cc1cccs1	91.2
C-H	[CH2]N(C)C(=O)Cc1cccs1 + [H]	92.6
C-C	[CH2]C(=O)N(C)C + [c]1cccs1	104.6
C-H	CN(C)C(=O)Cc1c[c]cs1 + [H]	115.3
C-H	CN(C)C(=O)Cc1[c]ccs1 + [H]	115.5
C-H	CN(C)C(=O)Cc1cc[c]s1 + [H]	117.7

CN(C)CC(=O)N(C)CBr

bond	radicals formed	enthalpy of homolysis (kcal/mol)
C-Br	[CH2]N(C)C(=O)CN(C)C + [Br]	66.4
C-N	C[N]C + [CH2]C(=O)N(C)CBr	76.9
C-C	[CH2]N(C)C + CN([C]=O)CBr	79.6
C-N	[CH3] + C[N]CC(=O)N(C)CBr	79.9
C-H	CN(C)[CH]C(=O)N(C)CBr + [H]	83.3
C-N	CN(C)C[C]=O + C[N]CBr	92.3
C-N	C[N]C(=O)CN(C)C + [CH2]Br	93.3
C-H	[CH2]N(C)CC(=O)N(C)CBr + [H]	93.5
C-N	CN(C)CC(=O)[N]CBr + [CH3]	94.1
C-H	[CH2]N(CBr)C(=O)CN(C)C + [H]	95.4
C-H	CN(C)CC(=O)N(C)[CH]Br + [H]	97.1